# Enthalpies of isomers, computed (gas phase, 298.15 K, machine-learned potential, ±0.3 kcal/mol)

## C9H18N2OS

isomer,enthalpy above the lowest of these (kcal/mol)
NC[C@]12CCNC[C@]1(S)CCOC2,1.5
NC[C@]12CCNC[C@@]1(S)CCOC2,0.0

## C15H20N2O

isomer,enthalpy above the lowest of these (kcal/mol)
O=C(Nc1ccccn1)[C@H]1CC[C@H]2CCC[C@H]2C1,0.5
O=C(Nc1ccccn1)[C@H]1CC[C@H]2CCC[C@@H]2C1,1.0
O=C(Nc1ccccn1)[C@H]1CC[C@@H]2CCC[C@@H]2C1,0.7
O=C(Nc1ccccn1)[C@H]1CC[C@@H]2CCC[C@H]2C1,0.0

## C16H15FN2O

isomer,enthalpy above the lowest of these (kcal/mol)
C#Cc1c2c(c3cnccc3c1F)[C@H](N)C[C@@H]2CCO,0.0
C#Cc1c2c(c3cnccc3c1F)[C@H](N)C[C@H]2CCO,3.6